Computed isomers (gas phase, 298.15 K)

C7H9N (±1.5 kJ/mol):

isomer: relative enthalpy (kJ/mol)
C=Cc1cc(C)c[nH]1: 80
C=CC/C=C/CC#N: 162
C#CC/N=C/C(=C)C: 295
Cc1cncc(C)c1: 20
Cc1ccc(N)cc1: 3
C/C=C/C=C/CC#N: 134
Cc1cccc(N)c1: 0
C#C/C=C\NCC=C: 304

C18H16 (±3 kJ/mol):

C#CC/C=C/c1cccc(Cc2ccccc2)c1: 260
c1ccc(CCc2ccc3ccccc3c2)cc1: 10
C#CCc1cccc(/C=C/Cc2ccccc2)c1: 262
C#Cc1cccc(/C=C/CCc2ccccc2)c1: 251
CC#Cc1cccc(/C=C/c2ccc(C)cc2)c1: 214
CC#C/C=C\c1cccc(Cc2ccccc2)c1: 226
CCc1cccc2ccc(-c3ccccc3)cc12: 0

C13H18N2O4S (±1.3 kJ/mol):

O=C[C@H]1C[C@H](S(=O)(=O)c2ccno2)C[C@@H]2CCNC[C@@H]21: 19
O=C[C@H]1C[C@H](S(=O)(=O)c2ccno2)C[C@H]2CCNC[C@H]21: 8
O=C[C@H]1C[C@H](S(=O)(=O)c2ccno2)C[C@@H]2CCNC[C@H]21: 0
O=C[C@H]1C[C@@H](S(=O)(=O)c2ccno2)C[C@H]2CCNC[C@H]21: 6

C8H8ClF (±1.9 kJ/mol):

FCc1cccc(CCl)c1: 9
CCc1cccc(Cl)c1F: 0

C10H18ClNO2S (±1 kJ/mol):

CCO[C@]1(Cl)CCOC[C@H]2CCS[C@H]2N1: 3
CCO[C@]1(Cl)CCOC[C@H]2CCS[C@@H]2N1: 15
CCO[C@]1(Cl)CCOC[C@@H]2CCS[C@H]2N1: 13
CCO[C@]1(Cl)CCOC[C@@H]2CCS[C@@H]2N1: 0

C3H2N2O2S (±1.5 kJ/mol):

O=[N+]([O-])c1cnsc1: 166
O=[N+]([O-])c1ccsn1: 168
N#CCC(=S)[N+](=O)[O-]: 251
O=C(S)c1ncno1: 0